Conformers of C#CC[C@@](C)(F)[C@]1(N)C[C@@H](C=O)OCS1, computed (isolated molecules, atoms numbered as in the SMILES, hydrogens last, from a machine-learned potential, ±0.004 eV)

conformer  shape                                                                                                                                                             energy above the lowest (eV)
1          C2-C3-C4-C5 -175°; C3-C4-C7-N8 -68°; C4-C7-N8-H22 -46°; C9-C10-C11-O12 143°; C4 on C7 equatorial; N8 on C7 axial; C11 on C10 axial                                0.000
2          C2-C3-C4-C5 -50°; C3-C4-C7-N8 65°; C4-C7-N8-H22 90°; C9-C10-C11-O12 -16°; C4 on C7 equatorial; N8 on C7 axial; C11 on C10 axial; hydrogen bond N8-H···O12 2.13 Å  0.052
3          C2-C3-C4-C5 58°; C3-C4-C7-N8 -164°; C4-C7-N8-H22 61°; C9-C10-C11-O12 143°; C4 on C7 equatorial; N8 on C7 axial; C11 on C10 axial                                  0.058
4          C2-C3-C4-C5 -47°; C3-C4-C7-N8 -166°; C4-C7-N8-H22 -57°; C9-C10-C11-O12 143°; C4 on C7 equatorial; N8 on C7 axial; C11 on C10 axial                                0.073
5          C2-C3-C4-C5 -46°; C3-C4-C7-N8 66°; C4-C7-N8-H22 -178°; C9-C10-C11-O12 122°; C4 on C7 equatorial; N8 on C7 axial; C11 on C10 axial                                 0.096